**Enthalpies of isomers (computed, gas phase, 298.15 K)**

C16H17NO4S (±1.3 kJ/mol)

| isomer | ΔH relative to the lowest isomer listed (kJ/mol) |
| --- | --- |
| CSCCO[C@](C=O)(c1cocn1)[C@H](C=O)c1ccccc1 | 0 |
| CSCCO[C@](C=O)(c1cocn1)[C@@H](C=O)c1ccccc1 | 0 |

C9H12N2O2 (±2 kJ/mol)

| isomer | ΔH relative to the lowest isomer listed (kJ/mol) |
| --- | --- |
| NCOC(=O)[C@H](N)c1ccccc1 | 0 |
| NC(N)C(=O)OCc1ccccc1 | 12 |
| C=C[C@H](N)C(=O)NCc1ccco1 | 118 |

C8H7FO (±0.8 kJ/mol)

| isomer | ΔH relative to the lowest isomer listed (kJ/mol) |
| --- | --- |
| C=C(/C=C/F)c1ccco1 | 0 |
| C=C(/C=C\F)c1ccco1 | 2 |